Calculated proton affinities (gas phase, 298.15 K, from a machine-learned potential, ±0.018 eV)

CCC(O)CN

ion formed: atom, proton affinity (eV)
CCC(O)C[NH3+]: N, 9.643

CCC(O)CO

CCC([OH2+])CO: O, 8.494
CCC(O)C[OH2+]: O, 8.468

CCC(O)CS

CCC([OH2+])CS: O, 8.440
CCC(O)C[SH2+]: S, 8.421

CCC(O)Cc1ccc(C)cc1

CCC([OH2+])Cc1ccc(C)cc1: O, 8.688